Computed acidities of CC(=O)OC1CCC(Oc2ccccc2)CC1 (gas phase, 298.15 K, ±0.03 eV)

ion formed,atom,deprotonation enthalpy (eV)
[CH2-]C(=O)OC1CCC(Oc2ccccc2)CC1,C,15.932